Computed geometry (isolated molecules, Å, at the energy minimum):

COC(=O)[C@@H]1CCCC[C@H](N(/C=N/O)C(C)=O)C1, C12H20N2O4

Rotational constants (GHz): 0.497, 0.253, 0.234

38
COC(=O)[C@@H]1CCCC[C@H](N(/C=N/O)C(C)=O)C1 C12H20N2O4
H -3.17 0.00 -3.76
O 0.87 3.57 2.85
C 2.16 -1.81 0.23
C 1.55 -0.90 -2.07
O -1.63 -1.46 1.90
H 3.50 -1.42 -1.40
C -0.41 -0.46 -0.45
H 1.56 -2.64 -0.13
H 0.56 0.98 -1.70
H -1.71 0.34 4.40
H 0.96 0.86 0.47
C -0.16 1.68 2.46
H -2.03 0.59 -4.98
H -1.37 0.05 -0.43
H -3.05 -0.60 3.71
H -0.62 -1.53 -0.43
C -2.30 0.16 3.50
H 0.84 -1.77 1.93
H -2.80 1.10 3.24
H 3.04 -2.26 0.71
C -2.47 0.79 -4.01
H 2.89 0.04 -0.65
H 2.08 -0.52 1.97
H 2.00 -0.49 -2.98
O -0.85 -1.21 -3.56
C 2.60 -0.97 -0.97
C 0.30 -0.08 -1.76
C 1.39 -1.05 1.31
H -2.97 1.76 -4.01
C 0.40 -0.02 0.77
N 0.84 2.38 2.08
C -1.45 -0.36 2.37
H 1.64 4.01 2.49
N -0.46 0.47 1.87
O -1.45 0.89 -3.01
H 1.23 -1.92 -2.32
C -0.70 -0.22 -2.88
H -0.81 2.02 3.25

COC(=O)[C@@H]1CCCC[C@@H](NS(=O)(=O)[C@@H]2CCCCN2)C1, C14H26N2O4S

Rotational constants (GHz): 0.511, 0.150, 0.130

47
COC(=O)[C@@H]1CCCC[C@@H](NS(=O)(=O)[C@@H]2CCCCN2)C1 C14H26N2O4S
H 4.62 1.93 -2.57
H -0.60 -2.90 2.31
H -3.00 -2.77 2.12
C 0.46 -0.61 1.35
C -3.77 -1.44 0.08
O -3.99 -2.66 -0.44
O -0.54 2.42 -1.58
C 4.37 1.21 -1.79
H -0.61 0.04 3.13
N 0.08 0.10 -0.93
C -0.13 -0.87 2.74
C -0.38 0.30 0.45
H 2.71 -0.07 -1.27
H 5.07 0.38 -1.87
H -3.04 -1.10 2.67
H 4.31 1.15 0.37
C -5.32 -2.87 -0.93
H -2.24 0.66 1.46
C -2.38 -1.32 0.65
C 3.45 2.99 -0.30
H -0.09 -0.79 -1.37
H 1.41 3.17 -0.40
S 0.26 1.31 -1.99
H -5.33 -3.88 -1.32
H 3.67 3.78 -1.04
H -6.04 -2.75 -0.13
C -1.90 0.13 0.57
H -1.74 -1.98 0.06
C -2.45 -1.83 2.10
H 0.59 -1.57 0.86
H 5.48 2.30 -0.28
O 0.13 0.73 -3.29
H -5.55 -2.15 -1.71
O -4.61 -0.57 0.11
H -2.35 0.65 -0.27
H 3.48 3.44 0.69
H 2.07 2.57 -2.63
H -1.29 -2.33 3.81
C 4.48 1.89 -0.42
C 1.96 1.85 -1.81
N 2.10 2.44 -0.50
C 2.94 0.71 -2.01
H -0.15 1.33 0.69
H 2.82 0.29 -3.00
H 1.45 -0.16 1.42
C -1.10 -2.05 2.77
H 0.69 -1.09 3.42

COC(=O)[C@@H]1CCCC[C@@H](NS(=O)(=O)[C@H]2CCCCN2)C1, C14H26N2O4S

Rotational constants (GHz): 0.332, 0.273, 0.175

47
COC(=O)[C@@H]1CCCC[C@@H](NS(=O)(=O)[C@H]2CCCCN2)C1 C14H26N2O4S
C 0.90 -0.98 0.57
H 0.77 2.63 -1.03
N 0.40 0.44 -2.56
O -0.76 -2.13 -2.97
H -1.49 3.56 -1.31
H 1.24 -0.60 3.52
C 0.29 -0.89 3.08
C 0.40 2.82 -2.04
C -1.12 2.83 -2.03
H 3.44 2.58 2.40
H -1.17 -3.98 2.52
H 1.16 -2.85 2.87
H -0.05 -2.72 4.11
H 1.83 3.26 2.78
H 2.34 3.09 1.09
H -1.49 3.12 -3.01
N -1.21 -1.46 -0.61
O 1.91 1.31 2.07
S -1.57 -1.26 -2.17
H -0.93 -3.92 0.16
C 0.16 -0.24 1.70
C 0.61 1.20 1.74
O -3.00 -1.29 -2.26
H -1.46 0.53 -3.62
H 0.58 -2.38 -1.01
C -1.05 0.40 -2.60
C -0.83 -3.02 2.12
H 1.18 -0.26 -0.21
C -0.25 -3.28 0.73
H -1.73 -2.39 2.07
H 0.68 -3.83 0.85
H 1.82 -1.43 0.95
H 0.79 3.79 -2.36
H -2.74 1.41 -1.75
O -0.09 2.15 1.49
C 0.91 1.74 -2.98
H -2.04 -1.55 -0.05
H -0.89 -0.18 1.43
H 0.75 -0.29 -3.17
H -1.37 1.21 -0.64
H 0.61 1.98 -4.01
H 2.00 1.69 -2.96
H -0.49 -0.47 3.72
C 2.40 2.65 2.08
C 0.19 -2.41 3.09
C 0.04 -2.04 -0.12
C -1.65 1.44 -1.67

COC(=O)[C@@H]1CCCC[C@H](NS(=O)(=O)[C@@H]2CCCCN2)C1, C14H26N2O4S

Rotational constants (GHz): 0.334, 0.229, 0.153

47
COC(=O)[C@@H]1CCCC[C@H](NS(=O)(=O)[C@@H]2CCCCN2)C1 C14H26N2O4S
H 2.67 0.48 3.00
H -0.07 1.25 -0.89
H 0.34 3.46 -1.90
H -2.24 2.52 0.58
H -0.55 -0.40 0.50
H 3.91 -1.76 2.69
H 1.07 -1.62 -0.85
H -3.45 3.18 -1.65
C 3.26 -2.02 0.66
H 4.10 -2.70 0.56
H -3.00 -3.25 -0.40
H -1.05 4.13 -1.05
H -3.56 1.91 -2.86
S 0.48 2.64 0.91
H 2.08 -3.73 0.07
O 1.76 2.94 0.36
H -3.70 1.02 -0.51
H 3.27 -1.40 -0.24
C 1.33 0.15 1.38
H 1.89 0.46 0.50
N -1.84 1.72 0.10
C -2.74 1.27 -0.97
H -0.20 1.18 2.40
C 0.78 -2.04 0.11
O -0.63 -3.98 0.43
O -0.26 3.61 1.65
C -0.56 2.13 -0.46
H 1.73 -3.18 1.69
H 1.75 -1.00 3.14
C -0.65 3.23 -1.51
H 4.30 -0.43 1.63
C -2.41 -3.19 -1.31
C -1.58 2.75 -2.63
C 1.96 -2.83 0.68
H -0.12 -1.33 1.93
H -2.95 -2.65 -2.08
H -1.71 3.54 -3.37
C 0.28 -0.90 1.00
C 2.31 -0.37 2.44
C -0.40 -2.95 -0.14
C 3.51 -1.14 1.88
H -1.11 1.91 -3.15
O -1.22 -2.43 -1.08
C -2.93 2.31 -2.07
N 0.65 1.35 1.88
H -2.33 0.36 -1.39
H -2.16 -4.19 -1.65

COC(=O)[C@@H]1CCCC[C@H](NS(=O)(=O)[C@H]2CCCCN2)C1, C14H26N2O4S

Rotational constants (GHz): 0.490, 0.147, 0.132

47
COC(=O)[C@@H]1CCCC[C@H](NS(=O)(=O)[C@H]2CCCCN2)C1 C14H26N2O4S
H -3.59 -1.00 2.70
H 3.98 0.16 -1.77
N -2.27 1.50 0.84
H 3.40 -1.46 -5.51
H -4.58 1.21 3.18
H -2.31 1.70 -0.15
H -1.70 2.21 3.38
H -0.75 -2.21 0.93
H -3.16 3.17 3.65
C 3.43 -0.65 -1.28
S -2.36 -1.00 0.03
O 2.49 -0.22 -4.11
C 1.20 -0.18 1.23
C -2.81 2.63 1.60
H 2.97 0.20 -6.02
H 1.46 -2.32 -0.57
H 0.20 -1.81 -1.68
C -2.75 2.33 3.09
H -0.06 0.32 -0.43
C 0.99 -1.44 -1.02
C -3.00 -0.10 2.55
O -3.10 -2.19 0.28
N -0.86 -1.26 0.60
H 1.41 -1.06 1.84
H -2.22 3.51 1.36
H 4.55 -0.19 0.47
H 1.65 0.39 -1.91
H 1.71 -1.05 -5.84
C -3.52 1.05 3.40
H -1.96 -0.32 2.82
H 0.61 0.50 1.85
H 3.40 -1.48 0.71
C -3.03 0.28 1.08
H 2.37 1.34 0.21
H -3.86 2.84 1.32
H -3.44 0.80 4.46
C 2.00 -0.65 -1.84
C 2.53 0.47 0.87
C 3.53 -0.50 0.24
C 0.32 -0.58 0.06
H 2.96 0.87 1.79
O -2.28 -0.42 -1.28
C 2.08 -1.18 -3.25
O 1.85 -2.31 -3.59
C 2.65 -0.67 -5.46
H 3.92 -1.58 -1.57
H -4.08 0.35 0.74

COC(=O)[C@@H]1CCCC[C@@H](OC(=O)[C@@H]2C[C@@H](C)S[C@H]2NC(C)=O)C1, C17H27NO5S

Rotational constants (GHz): 0.351, 0.110, 0.102

51
COC(=O)[C@@H]1CCCC[C@@H](OC(=O)[C@@H]2C[C@@H](C)S[C@H]2NC(C)=O)C1 C17H27NO5S
H 3.22 3.52 4.75
C 0.19 -2.62 0.30
C -0.74 1.24 2.11
H 1.79 4.56 4.59
C 1.45 -3.47 -2.25
H -0.18 -4.69 -0.02
C 1.53 -1.08 -1.23
O 0.02 -0.56 -3.53
H 2.37 -1.26 -0.55
C 0.25 -1.28 -0.43
H -0.22 -4.83 -2.35
C 1.69 -1.97 -2.46
C -0.43 -3.75 -0.51
S -0.72 3.40 0.56
H 1.78 3.16 5.68
H 1.20 -2.88 0.62
H 0.45 -0.67 -6.07
H 2.08 -3.82 -1.44
C -2.07 1.94 2.35
O 0.28 -0.21 0.54
H 1.08 1.91 1.14
C -3.32 3.94 1.39
C -0.90 0.14 1.07
H -0.63 -1.14 -1.05
O 1.07 -2.14 -4.73
H 0.60 -2.34 -6.68
C 0.23 2.33 1.67
O -1.95 -0.38 0.78
N 0.71 3.10 2.80
H 2.72 -1.85 -2.81
H -4.29 3.55 1.70
C -0.02 -3.82 -1.98
H -1.98 2.58 3.23
H -2.75 2.16 0.33
C 2.14 3.54 4.72
C 0.83 -1.46 -3.60
H -0.78 -1.87 -5.64
H -0.66 -3.16 -2.57
H -2.88 1.23 2.52
H -0.34 0.76 3.01
C 1.67 2.61 3.63
H 0.42 4.06 2.87
H -1.52 -3.66 -0.46
H -0.40 -2.48 1.21
H 1.78 -3.98 -3.15
C -2.36 2.79 1.12
O 2.10 1.47 3.51
H -2.93 4.58 2.18
H 1.57 -0.04 -1.54
C 0.28 -1.72 -5.85
H -3.47 4.55 0.50